Calculated enthalpies of homolysis (isolated molecules, 298.15 K, machine-learned potential, ±2 kJ/mol)

O=C(Cl)COc1ccccc1

bond	radicals formed	enthalpy of homolysis (kJ/mol)
C-O	[CH2]C(=O)Cl + phenoxy radical, [O]c1ccccc1	247.7
C-C	O=[C]Cl + [CH2]Oc1ccccc1	341.0
C-Cl	O=[C]COc1ccccc1 + chlorine atom, [Cl]	351.2
C-H	O=C(Cl)[CH]Oc1ccccc1 + hydrogen atom, [H]	364.1
C-O	[O]CC(=O)Cl + phenyl radical, [c]1ccccc1	428.5
C-H	O=C(Cl)COc1[c]cccc1 + hydrogen atom, [H]	469.6
C-H	O=C(Cl)COc1c[c]ccc1 + hydrogen atom, [H]	471.9
C-H	O=C(Cl)COc1cc[c]cc1 + hydrogen atom, [H]	476.2

CC(=O)c1cnc(N)cn1

bond	radicals formed	enthalpy of homolysis (kJ/mol)
C-C	methyl radical, [CH3] + Nc1cnc([C]=O)cn1	366.9
C-H	[CH2]C(=O)c1cnc(N)cn1 + hydrogen atom, [H]	400.8
N-H	CC(=O)c1cnc([NH])cn1 + hydrogen atom, [H]	401.4
C-C	acetyl radical, C[C]=O + Nc1cn[c]cn1	403.4
C-H	CC(=O)c1cnc(N)[c]n1 + hydrogen atom, [H]	442.7
C-N	CC(=O)c1cn[c]cn1 + amino radical, [NH2]	447.6
C-H	CC(=O)c1[c]nc(N)cn1 + hydrogen atom, [H]	457.2